Distorted molecules, calculated forces (kcal/mol/Å, ±0.2) and positions (Å). Atoms in the order of the SMILES, hydrogens last

**C=C/C=C(\C(=O)c1ccc(C)cc1)C(F)(F)F**

Energy above the relaxed shape: 8.8 kcal/mol

atom	Fx (kcal/mol/Å)	Fy (kcal/mol/Å)	Fz (kcal/mol/Å)	x (Å)	y (Å)	z (Å)
C1	-0.8	-0.3	-1.0	-0.136	2.579	2.807
C2	-0.4	1.3	0.3	-0.206	1.368	2.239
C3	0.6	-0.7	-0.2	0.740	0.318	2.566
C4	0.1	0.0	-0.5	0.734	-0.920	2.049
C5	-0.4	-0.5	-0.6	-0.296	-1.427	1.075
O6	0.5	0.7	0.0	-1.021	-2.345	1.404
C7	-2.4	-0.5	-1.7	-0.387	-0.801	-0.269
C8	-0.1	-0.4	0.9	-1.493	-1.102	-1.069
C9	0.7	0.0	0.2	-1.607	-0.552	-2.333
C10	0.7	0.6	0.1	-0.617	0.296	-2.840
C11	0.3	-0.3	0.1	-0.738	0.865	-4.224
C12	-3.1	-1.2	-0.8	0.487	0.584	-2.040
C13	-118.6	-32.7	-83.0	0.603	0.047	-0.763
C14	-0.5	0.4	0.2	1.735	-1.942	2.504
F15	0.0	-0.2	0.1	1.193	-2.877	3.282
F16	0.3	0.1	0.2	2.741	-1.390	3.191
F17	0.1	-0.2	-0.4	2.275	-2.569	1.449
H18	0.5	0.1	0.4	0.635	2.814	3.527
H19	0.3	-0.5	0.1	-0.847	3.356	2.565
H20	0.0	0.0	0.1	-0.988	1.153	1.523
H21	0.0	0.2	0.0	1.493	0.559	3.306
H22	-0.1	-0.1	-0.2	-2.250	-1.766	-0.677
H23	-0.5	0.0	-0.4	-2.471	-0.782	-2.942
H24	0.0	0.1	-0.1	-0.050	1.695	-4.369
H25	-0.3	0.1	-0.2	-1.749	1.217	-4.415
H26	-0.1	0.0	-0.2	-0.507	0.104	-4.971
H27	0.4	0.2	0.1	1.262	1.236	-2.418
H28	122.8	33.8	86.4	1.362	0.255	-0.229

**C[S@](=O)/C=C\C=C\C#N**

Energy above the relaxed shape: 195.2 kcal/mol

atom	Fx (kcal/mol/Å)	Fy (kcal/mol/Å)	Fz (kcal/mol/Å)	x (Å)	y (Å)	z (Å)
C1	-31.0	152.0	65.0	2.747	-1.048	-1.084
S2	-54.6	-23.2	-64.0	1.292	-1.668	-0.289
O3	53.4	-18.5	19.6	0.073	-1.481	-1.209
C4	-112.8	120.8	129.8	1.201	-0.440	0.791
C5	23.6	-78.9	-141.1	-0.052	0.350	1.163
C6	-25.9	589.8	497.2	-1.314	0.415	0.016
C7	203.3	-152.3	-99.3	-2.420	1.347	0.716
C8	-211.7	22.8	-123.8	-3.436	1.296	-0.038
N9	46.2	-6.1	33.4	-4.396	1.332	-0.749
H10	38.2	-74.2	-92.1	2.855	-1.557	-1.909
H11	-9.2	-20.6	-24.0	3.540	-0.826	-0.325
H12	14.1	-59.2	27.8	2.430	0.060	-1.518
H13	8.3	-8.2	-5.9	1.901	-0.399	1.622
H14	20.3	12.7	16.2	-0.348	0.768	2.094
H15	17.7	-507.6	-330.0	-1.241	-0.272	-0.363
H16	20.0	50.6	91.2	-2.269	1.746	1.596